# Enthalpies of homolysis, calculated (gas phase, 298.15 K, ±0.6 kcal/mol)

## O=C(O)c1cccc2ccc(Br)cc12

bond	radicals formed	enthalpy of homolysis (kcal/mol)
C-H	O=C(O)c1cccc2c[c]c(Br)cc12 + [H]	114.3
C-H	O=C(O)c1c[c]cc2ccc(Br)cc12 + [H]	113.5
C-H	O=C(O)c1cccc2ccc(Br)[c]c12 + [H]	113.4
C-H	O=C(O)c1cccc2[c]cc(Br)cc12 + [H]	113.3
C-H	O=C(O)c1cc[c]c2ccc(Br)cc12 + [H]	113.2
C-H	O=C(O)c1[c]ccc2ccc(Br)cc12 + [H]	113.2
O-H	[O]C(=O)c1cccc2ccc(Br)cc12 + [H]	108.8
C-O	O=[C]c1cccc2ccc(Br)cc12 + [OH]	107.6
C-C	O=[C]O + Brc1ccc2ccc[c]c2c1	104.7
C-Br	O=C(O)c1cccc2cc[c]cc12 + [Br]	81.9

## O=C(O)c1cccc2ccc(Cl)cc12

bond	radicals formed	enthalpy of homolysis (kcal/mol)
C-H	O=C(O)c1cccc2c[c]c(Cl)cc12 + [H]	114.7
C-H	O=C(O)c1cccc2ccc(Cl)[c]c12 + [H]	113.9
C-H	O=C(O)c1c[c]cc2ccc(Cl)cc12 + [H]	113.5
C-H	O=C(O)c1cccc2[c]cc(Cl)cc12 + [H]	113.4
C-H	O=C(O)c1[c]ccc2ccc(Cl)cc12 + [H]	113.2
C-H	O=C(O)c1cc[c]c2ccc(Cl)cc12 + [H]	113.1
O-H	[O]C(=O)c1cccc2ccc(Cl)cc12 + [H]	108.7
C-O	O=[C]c1cccc2ccc(Cl)cc12 + [OH]	107.6
C-C	O=[C]O + Clc1ccc2ccc[c]c2c1	104.7
C-Cl	O=C(O)c1cccc2cc[c]cc12 + [Cl]	96.8

## O=C(O)c1cccc2ccc(S)cc12

bond	radicals formed	enthalpy of homolysis (kcal/mol)
C-H	O=C(O)c1c[c]cc2ccc(S)cc12 + [H]	113.5
C-H	O=C(O)c1cccc2c[c]c(S)cc12 + [H]	113.5
C-H	O=C(O)c1cccc2[c]cc(S)cc12 + [H]	113.2
C-H	O=C(O)c1cc[c]c2ccc(S)cc12 + [H]	113.0
C-H	O=C(O)c1[c]ccc2ccc(S)cc12 + [H]	113.0
C-H	O=C(O)c1cccc2ccc(S)[c]c12 + [H]	112.2
O-H	[O]C(=O)c1cccc2ccc(S)cc12 + [H]	108.5
C-O	O=[C]c1cccc2ccc(S)cc12 + [OH]	107.4
C-C	O=[C]O + Sc1ccc2ccc[c]c2c1	105.2
C-S	O=C(O)c1cccc2cc[c]cc12 + [SH]	88.3
S-H	O=C(O)c1cccc2ccc([S])cc12 + [H]	81.2

## O=C(O)c1cccc2ccc([N+](=O)[O-])cc12

bond	radicals formed	enthalpy of homolysis (kcal/mol)
C-H	O=C(O)c1cccc2c[c]c([N+](=O)[O-])cc12 + [H]	115.7
C-H	O=C(O)c1cccc2ccc([N+](=O)[O-])[c]c12 + [H]	115.1
C-H	O=C(O)c1cccc2[c]cc([N+](=O)[O-])cc12 + [H]	113.8
C-H	O=C(O)c1c[c]cc2ccc([N+](=O)[O-])cc12 + [H]	113.5
C-H	O=C(O)c1[c]ccc2ccc([N+](=O)[O-])cc12 + [H]	113.5
C-H	O=C(O)c1cc[c]c2ccc([N+](=O)[O-])cc12 + [H]	113.4
O-H	[O]C(=O)c1cccc2ccc([N+](=O)[O-])cc12 + [H]	109.3
C-O	O=[C]c1cccc2ccc([N+](=O)[O-])cc12 + [OH]	108.0
C-C	O=[C]O + O=[N+]([O-])c1ccc2ccc[c]c2c1	104.3
C-N	O=C(O)c1cccc2cc[c]cc12 + O=[N+][O-]	72.8

## O=Cc1ccc2cccc(Br)c2c1

bond	radicals formed	enthalpy of homolysis (kcal/mol)
C-H	O=Cc1[c]cc2cccc(Br)c2c1 + [H]	114.9
C-H	O=Cc1ccc2cc[c]c(Br)c2c1 + [H]	114.1
C-H	O=Cc1[c]c2c(Br)cccc2cc1 + [H]	114.0
C-H	O=Cc1ccc2[c]ccc(Br)c2c1 + [H]	113.9
C-H	O=Cc1c[c]c2cccc(Br)c2c1 + [H]	113.2
C-H	O=Cc1ccc2c[c]cc(Br)c2c1 + [H]	113.1
C-C	[CH]=O + Brc1cccc2cc[c]cc12	99.7
C-H	O=[C]c1ccc2cccc(Br)c2c1 + [H]	91.4
C-Br	O=Cc1ccc2ccc[c]c2c1 + [Br]	82.2

## O=Cc1ccc2cccc(C(=O)O)c2c1

bond	radicals formed	enthalpy of homolysis (kcal/mol)
C-H	O=Cc1[c]cc2cccc(C(=O)O)c2c1 + [H]	115.2
C-H	O=Cc1ccc2c[c]cc(C(=O)O)c2c1 + [H]	113.4
C-H	O=Cc1ccc2cc[c]c(C(=O)O)c2c1 + [H]	113.3
C-H	O=Cc1ccc2[c]ccc(C(=O)O)c2c1 + [H]	113.3
C-H	O=Cc1c[c]c2cccc(C(=O)O)c2c1 + [H]	113.1
C-H	O=Cc1[c]c2c(C(=O)O)cccc2cc1 + [H]	112.9
O-H	[O]C(=O)c1cccc2ccc(C=O)cc12 + [H]	109.0
C-O	O=[C]c1cccc2ccc(C=O)cc12 + [OH]	107.8
C-C	O=Cc1ccc2ccc[c]c2c1 + O=[C]O	104.8
C-C	[CH]=O + O=C(O)c1cccc2cc[c]cc12	99.6
C-H	O=[C]c1ccc2cccc(C(=O)O)c2c1 + [H]	91.7

## O=Cc1ccc2cccc(C3CC3)c2c1

bond	radicals formed	enthalpy of homolysis (kcal/mol)
C-H	O=Cc1[c]cc2cccc(C3CC3)c2c1 + [H]	114.2
C-H	O=Cc1ccc2[c]ccc(C3CC3)c2c1 + [H]	113.5
C-H	O=Cc1[c]c2c(C3CC3)cccc2cc1 + [H]	113.3
C-H	O=Cc1c[c]c2cccc(C3CC3)c2c1 + [H]	113.0
C-C	O=Cc1ccc2ccc[c]c2c1 + [CH]1CC1	112.9
C-H	O=Cc1ccc2cc[c]c(C3CC3)c2c1 + [H]	112.8
C-H	O=Cc1ccc2c[c]cc(C3CC3)c2c1 + [H]	112.7
C-H	O=Cc1ccc2cccc(C3[CH]C3)c2c1 + [H]	108.8
C-C	[CH]=O + [c]1ccc2cccc(C3CC3)c2c1	99.9
C-H	O=Cc1ccc2cccc([C]3CC3)c2c1 + [H]	95.1
C-H	O=[C]c1ccc2cccc(C3CC3)c2c1 + [H]	91.0

## O=Cc1ccc2cccc(CO)c2c1

bond	radicals formed	enthalpy of homolysis (kcal/mol)
C-H	O=Cc1[c]cc2cccc(CO)c2c1 + [H]	115.1
C-H	O=Cc1[c]c2c(CO)cccc2cc1 + [H]	113.5
C-H	O=Cc1ccc2[c]ccc(CO)c2c1 + [H]	113.4
C-H	O=Cc1c[c]c2cccc(CO)c2c1 + [H]	113.1
C-H	O=Cc1ccc2c[c]cc(CO)c2c1 + [H]	112.9
C-H	O=Cc1ccc2cc[c]c(CO)c2c1 + [H]	112.9
O-H	[O]Cc1cccc2ccc(C=O)cc12 + [H]	105.9
C-C	[CH]=O + OCc1cccc2cc[c]cc12	99.8
C-C	O=Cc1ccc2ccc[c]c2c1 + [CH2]O	99.8
C-H	O=[C]c1ccc2cccc(CO)c2c1 + [H]	91.3
C-H	O=Cc1ccc2cccc([CH]O)c2c1 + [H]	82.6
C-O	[CH2]c1cccc2ccc(C=O)cc12 + [OH]	80.5